Isomers, computed (isolated molecules, 298.15 K):

**C8H9NOS (±0.2 kcal/mol)**

{"isomer": "CSc1ccc(/C=N\\O)cc1", "delta_h_relative_to_the_lowest_isomer_listed_kcal_per_mol": 2.0}
{"isomer": "CSc1ccc(/C=N/O)cc1", "delta_h_relative_to_the_lowest_isomer_listed_kcal_per_mol": 0.0}

**C9H11F2NOS (±0.6 kcal/mol)**

{"isomer": "CN(CC(F)F)C(=O)Cc1cccs1", "delta_h_relative_to_the_lowest_isomer_listed_kcal_per_mol": 0.0}
{"isomer": "CO/C(Cc1cccs1)=N/CC(F)F", "delta_h_relative_to_the_lowest_isomer_listed_kcal_per_mol": 16.6}